**Tautomers, calculated (isolated molecules, 298.15 K, from a machine-learned potential, ±0.4 kcal/mol)**

| tautomer A | tautomer B | ΔH (A to B) (kcal/mol) | ΔG (A to B) (kcal/mol) |
| --- | --- | --- | --- |
| CC(C)c1cnncn1 | CC(C)=C1C=NNC=N1 | 6.9 | 6.4 |
| CC(C)c1cnncn1 | CC(C)=C1C=NN=CN1 | 13.7 | 12.6 |
| CC(C)c1ncc(F)s1 | CC(C)=C1NC=C(F)S1 | 21.1 | 19.8 |
| CC(C)c1ncn[nH]1 | CC(C)c1nc[nH]n1 | 0.2 | 0.2 |
| CC(C)c1ncn[nH]1 | CC(C)=C1NC=NN1 | 29.1 | 27.7 |
| CC(C)c1ncn[nH]1 | CC(C)c1nnc[nH]1 | 6.2 | 6.1 |
| CC(C)c1ncn[nH]1 | CC(C)=C1N=CNN1 | 33.0 | 32.7 |
| CC(C)c1ncno1 | CC(C)=C1N=CNO1 | 30.4 | 29.9 |
| CC(C)c1ncno1 | CC(C)=C1NC=NO1 | 25.0 | 24.1 |
| CC(C)c1ncns1 | CC(C)=C1NC=NS1 | 19.9 | 17.9 |
| CC(C)c1ncns1 | CC(C)=C1N=CNS1 | 24.4 | 23.3 |
| CC(C)c1nn[nH]n1 | CC(C)c1nnn[nH]1 | 1.5 | 1.4 |
| CC(C)c1nnc[nH]1 | CC(C)=C1N=CNN1 | 26.9 | 26.6 |
| CC(C)c1nnc[nH]1 | CC(C)c1ncn[nH]1 | -6.2 | -6.1 |
| CC(C)c1nnc[nH]1 | CC(C)=C1NC=NN1 | 23.0 | 21.6 |
| CC(C)c1nnc[nH]1 | CC(C)c1nc[nH]n1 | -6.0 | -5.8 |
| CC(C)c1nnsc1S | CC(C)c1n[nH]sc1=S | 5.3 | 6.4 |
| CC(C)c1nnsc1S | CC(C)C1N=NSC1=S | 11.6 | 12.6 |
| CC(C)c1scnc1S | CC(C)C1SC=NC1=S | 9.7 | 10.6 |
| CC(C)n1ccc(S)c1 | CC(C)N1C=CC(=S)C1 | 10.8 | 11.1 |
| CC(C)n1nnnc1S | CC(C)n1nn[nH]c1=S | -5.3 | -4.7 |
| CC(C)n1nnnc1S | CC(C)n1[nH]nnc1=S | 19.6 | 20.0 |
| CC(C=NO)OC1CC1 | CC(CN=O)OC1CC1 | 15.1 | 14.9 |